Geometry (computed, gas phase, Å, at the energy minimum):

27
C9H16N2
H 0.92 0.49 1.95
H -0.82 -1.05 -1.98
H -1.70 1.95 1.38
C -0.17 0.59 2.00
H 1.14 -2.74 -1.43
H -1.94 0.59 -0.64
N 3.36 -1.04 -2.66
H 0.49 0.05 -2.37
H 0.77 1.91 -0.41
H -0.62 2.95 -0.56
N 1.61 -1.92 -1.10
C 2.53 -1.46 -1.96
C -0.31 1.95 -0.24
C 0.71 -0.91 -0.49
H -0.63 -2.41 0.25
H -0.39 0.76 3.06
C -0.00 -1.60 0.65
C -0.62 1.85 1.25
C -0.85 -0.71 1.57
H -1.09 -1.31 2.45
C -0.18 -0.28 -1.56
H 1.38 -0.15 -0.08
H 0.77 -2.08 1.26
H -1.36 1.41 -2.05
C -1.03 0.92 -1.13
H -0.17 2.71 1.75
H -1.81 -0.49 1.10
SMILES: N#CNC1CCCCCCC1

31
C9H18O3S
H -2.23 -2.22 2.70
C -0.46 -1.94 -0.05
H 0.12 2.32 1.79
C -0.77 -1.04 -1.23
C 1.28 -0.29 0.70
H -1.15 0.72 -0.11
H -1.82 -1.17 -1.51
O 2.68 2.23 0.59
H 0.55 3.94 1.16
H -0.83 2.33 -2.00
H 1.22 -2.38 1.25
H -1.90 1.01 -2.48
C -1.40 -2.50 2.05
C 0.95 0.60 -0.50
H -1.56 -3.52 1.69
C 0.21 2.94 0.90
H 2.32 -0.16 0.98
S 1.46 2.28 -0.16
H 0.67 0.01 1.55
H 1.61 0.34 -1.34
O -1.38 -1.59 0.98
C 0.99 -1.75 0.38
H -0.47 -2.48 2.63
C -0.51 0.44 -0.95
H -0.74 2.99 0.36
O 1.43 3.03 -1.39
H -0.63 -2.99 -0.33
H -0.22 1.03 -3.01
H -0.17 -1.36 -2.08
H 1.63 -2.09 -0.43
C -0.89 1.26 -2.18
SMILES: CO[C@@H]1CC[C@H](S(C)(=O)=O)[C@@H](C)C1

31
C9H18O3S
O -2.09 -0.03 2.75
H -0.48 -1.63 -3.15
H -1.44 0.13 -2.22
H 1.12 -2.34 -3.40
H 1.35 2.11 -0.61
H 2.57 0.89 -0.96
C -1.19 -0.06 -0.09
C 0.58 -1.41 -3.23
H -1.08 1.64 -1.42
H -2.20 0.26 0.16
H -0.19 0.74 4.70
S -0.66 -0.09 2.60
C 0.65 0.49 -1.81
H 0.82 1.08 -2.72
H -0.19 -1.99 -0.29
H -0.49 1.62 1.05
H 1.10 1.18 3.56
H 0.74 -0.75 -4.09
H -1.82 -1.92 -0.95
O 0.04 -1.32 2.82
H -0.45 2.08 3.54
C 1.52 1.04 -0.70
C 0.03 1.12 3.70
C -1.19 -1.58 -0.13
H 1.85 0.79 1.42
C 1.22 0.36 0.64
H 1.45 -0.70 0.59
O 1.11 -0.83 -2.06
C -0.83 0.58 -1.44
C -0.26 0.55 0.97
H -1.59 -2.00 0.79
SMILES: CO[C@@H]1CC[C@H](S(C)(=O)=O)[C@H](C)C1